Computed conformers (gas phase, atoms numbered as in the SMILES, hydrogens last, ±0.004 eV):

**C#Cc1[nH]nc2c1N(CC)[C@@H](S(C)(=O)=O)OC[C@](F)(Cl)C2**

{"conformer": "1", "shape": "C7-N8-C9-C10 65°; N8-C11-S12-C13 65°", "relative_energy_ev": 0.000}
{"conformer": "2", "shape": "C7-N8-C9-C10 -59°; N8-C11-S12-C13 -177°", "relative_energy_ev": 0.001}
{"conformer": "3", "shape": "C7-N8-C9-C10 112°; N8-C11-S12-C13 177°", "relative_energy_ev": 0.028}
{"conformer": "4", "shape": "C7-N8-C9-C10 96°; N8-C11-S12-C13 180°", "relative_energy_ev": 0.050}
{"conformer": "5", "shape": "C7-N8-C9-C10 61°; N8-C11-S12-C13 -54°", "relative_energy_ev": 0.062}

**C#Cc1[nH]ncc1[C@@H](Cc1cnncc1OCC)C(=O)OC**

{"conformer": "1", "shape": "C6-C7-C8-C9 -84°; C7-C8-C9-C10 -63°; C8-C9-C10-C11 -84°; C14-C15-O16-C17 4°; C15-O16-C17-C18 176°", "relative_energy_ev": 0.000}
{"conformer": "2", "shape": "C6-C7-C8-C9 -71°; C7-C8-C9-C10 -180°; C8-C9-C10-C11 -102°; C14-C15-O16-C17 0°; C15-O16-C17-C18 180°", "relative_energy_ev": 0.055}
{"conformer": "3", "shape": "C6-C7-C8-C9 -68°; C7-C8-C9-C10 176°; C8-C9-C10-C11 -109°; C14-C15-O16-C17 5°; C15-O16-C17-C18 176°", "relative_energy_ev": 0.086}
{"conformer": "4", "shape": "C6-C7-C8-C9 -76°; C7-C8-C9-C10 -66°; C8-C9-C10-C11 98°; C14-C15-O16-C17 -4°; C15-O16-C17-C18 -78°", "relative_energy_ev": 0.114}
{"conformer": "5", "shape": "C6-C7-C8-C9 -69°; C7-C8-C9-C10 -178°; C8-C9-C10-C11 14°; C14-C15-O16-C17 -2°; C15-O16-C17-C18 -179°", "relative_energy_ev": 0.142}